# Isomers of C4H6BrNO2, calculated (gas phase, 298.15 K, ±0.8 kJ/mol)

isomer	relative enthalpy (kJ/mol)
CO[C@@H]1C(=O)N[C@H]1Br	0.0
CO[C@@H]1C(=O)N[C@@H]1Br	4.9